Relaxed molecules: calculated positions (Å); atoms in the order of the SMILES, hydrogens last

24
C7H12FNO3
C -2.160 -2.100 -0.552
O -1.128 -1.624 0.305
C -0.640 -0.371 0.126
C -1.334 0.544 -0.844
C -0.579 1.846 -1.019
C 0.725 1.627 -1.736
O 0.981 0.691 -2.448
O 1.582 2.645 -1.535
N 0.365 0.025 0.784
C 0.983 -0.919 1.700
C 2.196 -0.246 2.296
F 2.803 -1.105 3.203
H -3.045 -1.470 -0.505
H -1.811 -2.173 -1.581
H -2.406 -3.092 -0.187
H -2.345 0.745 -0.485
H -1.428 0.047 -1.809
H -0.376 2.323 -0.065
H -1.163 2.541 -1.625
H 2.371 2.441 -2.053
H 0.293 -1.205 2.497
H 1.281 -1.834 1.185
H 2.923 0.000 1.523
H 1.915 0.663 2.826

Bonds of each atom but hydrogen, with their lengths:
C1: O2 1.423, H13 1.087, H14 1.089, H15 1.085
O2: C1 1.423, C3 1.357
C3: O2 1.357, C4 1.503, N9 1.265
C4: C3 1.503, C5 1.515, H16 1.092, H17 1.090
C5: C4 1.515, C6 1.504, H18 1.086, H19 1.091
C6: C5 1.504, O7 1.204, O8 1.346
O7: C6 1.204
O8: C6 1.346, H20 0.966
N9: C3 1.265, C10 1.453
C10: N9 1.453, C11 1.510, H21 1.092, H22 1.091
C11: C10 1.510, F12 1.389, H23 1.089, H24 1.089
F12: C11 1.389

Double bonds: C3=N9, C6=O7

C3=N9 Z: O2 and C10 on the same side

SMILES: CO/C(CCC(=O)O)=N\CCF


23
C10H9FN2O
N 1.856 0.516 2.515
C 0.764 0.381 2.159
C -0.638 0.217 1.702
N -1.063 -1.153 1.576
C -1.494 0.912 2.767
O -2.252 0.318 3.484
C -0.824 0.975 0.369
C -0.044 0.358 -0.757
C -0.623 -0.623 -1.562
C 0.100 -1.227 -2.585
C 1.410 -0.834 -2.786
F 2.115 -1.411 -3.772
C 2.018 0.135 -2.010
C 1.280 0.730 -0.994
H -1.266 -1.545 2.486
H -0.364 -1.714 1.110
H -1.359 2.004 2.828
H -0.529 2.016 0.510
H -1.892 0.946 0.148
H -1.648 -0.920 -1.386
H -0.336 -1.985 -3.218
H 3.043 0.415 -2.204
H 1.744 1.488 -0.378

Bonds of each atom but hydrogen, with their lengths:
N1: C2 1.156
C2: N1 1.156, C3 1.484
C3: C2 1.484, N4 1.440, C5 1.533, C7 1.545
N4: C3 1.440, H15 1.011, H16 1.010
C5: C3 1.533, O6 1.201, H17 1.102
O6: C5 1.201
C7: C3 1.545, C8 1.502, H18 1.091, H19 1.091
C8: C7 1.502, C9 1.395, C14 1.396
C9: C8 1.395, C10 1.391, H20 1.082
C10: C9 1.391, C11 1.382, H21 1.080
C11: C10 1.382, F12 1.342, C13 1.382
F12: C11 1.342
C13: C11 1.382, C14 1.390, H22 1.080
C14: C8 1.396, C13 1.390, H23 1.081

Double bond: C5=O6
Triple bond: N1#C2
Aromatic bonds: C8:C9, C8:C14, C9:C10, C10:C11, C11:C13, C13:C14

SMILES: N#C[C@@](N)(C=O)Cc1ccc(F)cc1


18
C10H7Cl
C 3.489 2.284 2.271
C 2.655 1.529 1.834
C 1.676 0.621 1.344
C 0.862 0.917 0.316
C -0.176 0.051 -0.240
C -0.413 -1.253 0.213
C -1.419 -2.029 -0.338
C -2.205 -1.504 -1.358
Cl -3.463 -2.472 -2.046
C -1.993 -0.218 -1.833
C -0.980 0.547 -1.270
H 4.220 2.955 2.650
H 1.610 -0.335 1.849
H 0.967 1.890 -0.150
H 0.193 -1.673 1.003
H -1.599 -3.034 0.014
H -2.610 0.173 -2.628
H -0.811 1.552 -1.636

Bonds of each atom but hydrogen, with their lengths:
C1: C2 1.207, H12 1.062
C2: C1 1.207, C3 1.422
C3: C2 1.422, C4 1.344, H13 1.083
C4: C3 1.344, C5 1.462, H14 1.084
C5: C4 1.462, C6 1.401, C11 1.398
C6: C5 1.401, C7 1.385, H15 1.081
C7: C6 1.385, C8 1.391, H16 1.080
C8: C7 1.391, Cl9 1.730, C10 1.387
Cl9: C8 1.730
C10: C8 1.387, C11 1.389, H17 1.080
C11: C5 1.398, C10 1.389, H18 1.083

Double bond: C3=C4
Triple bond: C1#C2
Aromatic bonds: C5:C6, C5:C11, C6:C7, C7:C8, C8:C10, C10:C11

C3=C4 E: C2 and C5 on opposite sides

SMILES: C#C/C=C/c1ccc(Cl)cc1


14
C3H5NO5
C 2.143 0.999 -0.629
O 1.760 -0.244 -1.209
O 0.767 -0.811 -0.336
C -0.472 -0.387 -0.682
O -0.752 0.355 -1.571
C -1.466 -1.016 0.270
N -1.677 -0.118 1.452
O -0.939 0.843 1.578
O -2.577 -0.437 2.206
H 1.308 1.696 -0.622
H 2.928 1.359 -1.287
H 2.531 0.846 0.376
H -2.429 -1.123 -0.215
H -1.126 -1.966 0.669

Bonds of each atom but hydrogen, with their lengths:
C1: O2 1.424, H10 1.088, H11 1.086, H12 1.088
O2: C1 1.424, O3 1.439
O3: O2 1.439, C4 1.354
C4: O3 1.354, O5 1.191, C6 1.513
O5: C4 1.191
C6: C4 1.513, N7 1.499, H13 1.084, H14 1.085
N7: C6 1.499, O8 1.218, O9 1.217
O8: N7 1.218
O9: N7 1.217

Double bonds: C4=O5, N7=O8

SMILES: COOC(=O)C[N+](=O)[O-]


21
C8H8O3S2
C -1.230 -1.428 -0.955
S 0.376 -2.063 -0.592
O 0.397 -2.423 0.795
O 0.708 -3.014 -1.611
C 1.458 -0.706 -0.775
C 2.138 -0.692 -1.909
O 2.740 -0.663 -2.894
C 1.661 0.292 0.344
C 0.425 1.081 0.649
C -0.400 0.940 1.729
C -1.539 1.792 1.671
C -1.558 2.557 0.541
S -0.193 2.253 -0.450
H -1.457 -0.616 -0.269
H -1.248 -1.096 -1.988
H -1.915 -2.261 -0.806
H 1.945 -0.257 1.241
H 2.490 0.950 0.085
H -0.203 0.233 2.522
H -2.306 1.832 2.429
H -2.290 3.289 0.243

Bonds of each atom but hydrogen, with their lengths:
C1: S2 1.765, H14 1.087, H15 1.085, H16 1.089
S2: C1 1.765, O3 1.433, O4 1.433, C5 1.745
O3: S2 1.433
O4: S2 1.433
C5: S2 1.745, C6 1.322, C8 1.513
C6: C5 1.322, O7 1.155
O7: C6 1.155
C8: C5 1.513, C9 1.498, H17 1.089, H18 1.090
C9: C8 1.498, C10 1.366, S13 1.721
C10: C9 1.366, C11 1.424, H19 1.081
C11: C10 1.424, C12 1.365, H20 1.079
C12: C11 1.365, S13 1.714, H21 1.077
S13: C9 1.721, C12 1.714

Double bonds: S2=O3, S2=O4, C5=C6, C6=O7
Aromatic bonds: C9:C10, C9:S13, C10:C11, C11:C12, C12:S13

SMILES: CS(=O)(=O)C(=C=O)Cc1cccs1


33
C10H22Si
C 1.657 1.077 2.648
Si 2.394 0.015 1.295
C 4.163 0.536 0.984
C 2.361 -1.776 1.834
C 1.408 0.220 -0.285
C -0.065 -0.183 -0.188
C -0.817 -0.022 -1.504
C -2.272 -0.421 -1.405
C -3.202 -0.174 -2.614
C -4.325 0.190 -1.619
C -3.231 0.451 -0.560
H 2.234 0.991 3.569
H 0.631 0.778 2.870
H 1.642 2.130 2.361
H 4.618 -0.074 0.202
H 4.218 1.578 0.666
H 4.770 0.430 1.883
H 2.959 -1.921 2.736
H 2.766 -2.431 1.060
H 1.346 -2.109 2.054
H 1.479 1.265 -0.607
H 1.893 -0.367 -1.073
H -0.144 -1.225 0.138
H -0.563 0.415 0.581
H -0.756 1.022 -1.827
H -0.321 -0.617 -2.277
H -2.355 -1.464 -1.087
H -2.873 0.704 -3.172
H -3.372 -0.994 -3.309
H -4.992 1.009 -1.877
H -4.920 -0.686 -1.361
H -2.908 1.494 -0.582
H -3.428 0.160 0.469

Bonds of each atom but hydrogen, with their lengths:
C1: Si2 1.871, H12 1.090, H13 1.091, H14 1.092
Si2: C1 1.871, C3 1.870, C4 1.871, C5 1.874
C3: Si2 1.870, H15 1.091, H16 1.091, H17 1.090
C4: Si2 1.871, H18 1.092, H19 1.092, H20 1.091
C5: Si2 1.874, C6 1.530, H21 1.096, H22 1.096
C6: C5 1.530, C7 1.524, H23 1.095, H24 1.094
C7: C6 1.524, C8 1.512, H25 1.095, H26 1.094
C8: C7 1.512, C9 1.545, C11 1.547, H27 1.094
C9: C8 1.545, C10 1.544, H28 1.091, H29 1.088
C10: C9 1.544, C11 1.545, H30 1.087, H31 1.090
C11: C8 1.547, C10 1.545, H32 1.092, H33 1.087

SMILES: C[Si](C)(C)CCCC1CCC1